Vibrations of C=C[C@](O)(c1ccc2c(c1)CCS2)S(=O)(=O)[C@@H]1CCSC1, C15H18O3S3, calculated (isolated molecules, harmonic)

Frequencies (harmonic, cm-1): 23, 31, 53, 66, 69, 89, 108, 129, 150, 154, 160, 218, 224, 237, 254, 261, 266, 304, 319, 325, 362, 389, 428, 474, 478, 479, 492, 495, 522, 541, 569, 583, 619, 642, 685, 695, 704, 730, 740, 741, 799, 817, 836, 876, 884, 903, 908, 923, 940, 958, 973, 994, 1001, 1011, 1011, 1020, 1036, 1036, 1075, 1077, 1115, 1151, 1155, 1166, 1178, 1181, 1196, 1212, 1235, 1243, 1252, 1281, 1289, 1304, 1307, 1312, 1324, 1333, 1340, 1351, 1364, 1395, 1444, 1464, 1476, 1489, 1492, 1497, 1508, 1509, 1611, 1646, 1684, 3032, 3061, 3066, 3071, 3078, 3086, 3099, 3124, 3136, 3140, 3153, 3162, 3192, 3201, 3204, 3208, 3256, 3739
Zero-point energy: 8.394 eV
Entropy at 298.15 K (vibrations below 60 cm^-1 counted as 60): 615.0 J/(mol K)
Rotational constants (GHz): 0.322, 0.191, 0.146